Computed conformers of Sc1ncccc1C[C@@H]1CCNc2nccnc2C1 (gas phase, atoms numbered as in the SMILES, hydrogens last, ±0.004 eV)

| conformer | shape | ΔE (eV) |
| --- | --- | --- |
| 1 | H20-S1-C2-N3 -1°; C6-C7-C8-C9 -97°; C7-C8-C9-C10 -171° | 0.000 |
| 2 | H20-S1-C2-N3 -1°; C6-C7-C8-C9 -100°; C7-C8-C9-C10 -166° | 0.013 |
| 3 | H20-S1-C2-N3 1°; C6-C7-C8-C9 102°; C7-C8-C9-C10 -60° | 0.034 |
| 4 | H20-S1-C2-N3 -1°; C6-C7-C8-C9 12°; C7-C8-C9-C10 -170° | 0.055 |